## Conformers, computed (isolated molecules, atoms numbered as in the SMILES, hydrogens last, from a machine-learned potential, ±0.4 kJ/mol)

### O=[N+]([O-])/C=C/C=N\CCO

conformer,shape,relative energy (kJ/mol)
1,O1-N2-C4-C5 0°; C4-C5-C6-N7 -179°; C6-N7-C8-C9 167°; N7-C8-C9-O10 58°; C8-C9-O10-H18 -52°,0.0
2,O1-N2-C4-C5 178°; C4-C5-C6-N7 -179°; C6-N7-C8-C9 -93°; N7-C8-C9-O10 71°; C8-C9-O10-H18 -171°,3.1
3,O1-N2-C4-C5 180°; C4-C5-C6-N7 -176°; C6-N7-C8-C9 93°; N7-C8-C9-O10 -67°; C8-C9-O10-H18 -84°,6.6
4,O1-N2-C4-C5 0°; C4-C5-C6-N7 -179°; C6-N7-C8-C9 180°; N7-C8-C9-O10 -180°; C8-C9-O10-H18 -180°,9.0

### O=[N+]([O-])/C=C/C=N/Oc1ccccc1

conformer,shape,relative energy (kJ/mol)
1,O1-N2-C4-C5 180°; C4-C5-C6-N7 -180°; C6-N7-O8-C9 180°; N7-O8-C9-C10 -1°,0.0
2,O1-N2-C4-C5 1°; C4-C5-C6-N7 -10°; C6-N7-O8-C9 177°; N7-O8-C9-C10 166°,10.9

### O=[N+]([O-])/C=C/C=N\Oc1ccccc1

conformer,shape,relative energy (kJ/mol)
1,O1-N2-C4-C5 180°; C4-C5-C6-N7 -180°; C6-N7-O8-C9 -180°; N7-O8-C9-C10 -1°,0.0
2,O1-N2-C4-C5 2°; C4-C5-C6-N7 0°; C6-N7-O8-C9 177°; N7-O8-C9-C10 -10°,5.2

### O=[N+]([O-])/C=C\C=N\Oc1ccccc1

conformer,shape,relative energy (kJ/mol)
1,O1-N2-C4-C5 -180°; C4-C5-C6-N7 180°; C6-N7-O8-C9 -179°; N7-O8-C9-C10 6°,0.0
2,O1-N2-C4-C5 60°; C4-C5-C6-N7 29°; C6-N7-O8-C9 175°; N7-O8-C9-C10 162°,25.1

### O=[N+]([O-])/C=C/C=N/[SiH3]

conformer,shape,relative energy (kJ/mol)
1,O1-N2-C4-C5 0°; C4-C5-C6-N7 0°,0.0
2,O1-N2-C4-C5 179°; C4-C5-C6-N7 179°,1.9

### O=[N+]([O-])/C=C/C=N/c1ccc(C(F)(F)F)cc1

conformer,shape,relative energy (kJ/mol)
1,O1-N2-C4-C5 -178°; C4-C5-C6-N7 180°; C6-N7-C8-C9 42°; C10-C11-C12-F13 48°,0.0
2,O1-N2-C4-C5 0°; C4-C5-C6-N7 1°; C6-N7-C8-C9 89°; C10-C11-C12-F13 90°,13.6